**Isomers, calculated (gas phase, 298.15 K)**

C11H20N2O (±0.2 kcal/mol)

{"isomer": "C1CC(O[C@H]2C[C@@H]3CCCN[C@@H]3N2)C1", "relative_enthalpy_kcal_per_mol": 0.0}
{"isomer": "C1CC(O[C@H]2C[C@H]3CCCN[C@H]3N2)C1", "relative_enthalpy_kcal_per_mol": 0.6}
{"isomer": "C1CC(O[C@H]2C[C@H]3CCCN[C@@H]3N2)C1", "relative_enthalpy_kcal_per_mol": 1.6}
{"isomer": "C1CC(O[C@H]2C[C@@H]3CCCN[C@H]3N2)C1", "relative_enthalpy_kcal_per_mol": 5.2}

C5H7NO (±0.17 kcal/mol)

{"isomer": "C#C/C=C/OCN", "relative_enthalpy_kcal_per_mol": 0.0}
{"isomer": "C#C/C=C\\OCN", "relative_enthalpy_kcal_per_mol": 0.1}

C13H13NO2 (±0.3 kcal/mol)

{"isomer": "C=C[C@H](OC)O/C=C\\c1ccc(C#N)cc1", "relative_enthalpy_kcal_per_mol": 0.0}
{"isomer": "C=C[C@H](OC)O/C=C/c1ccc(C#N)cc1", "relative_enthalpy_kcal_per_mol": 0.9}

C16H21NO3 (±0.3 kcal/mol)

{"isomer": "O=C(O[C@H]1CCO[C@@H]2CCCC[C@H]2C1)c1cccnc1", "relative_enthalpy_kcal_per_mol": 0.0}
{"isomer": "O=C(O[C@H]1CCO[C@H]2CCCC[C@@H]2C1)c1cccnc1", "relative_enthalpy_kcal_per_mol": 0.8}
{"isomer": "O=C(O[C@H]1CCO[C@@H]2CCCC[C@@H]2C1)c1cccnc1", "relative_enthalpy_kcal_per_mol": 1.8}
{"isomer": "O=C(O[C@H]1CCO[C@H]2CCCC[C@H]2C1)c1cccnc1", "relative_enthalpy_kcal_per_mol": 4.1}

C6H8ClNO3 (±0.5 kcal/mol)

{"isomer": "NC(=O)CC(=O)/C=C(\\O)CCl", "relative_enthalpy_kcal_per_mol": 0.0}
{"isomer": "NC(=O)CC(=O)C(=O)CCCl", "relative_enthalpy_kcal_per_mol": 5.1}
{"isomer": "O=C(O)C/C=N\\C(=O)CCCl", "relative_enthalpy_kcal_per_mol": 6.9}
{"isomer": "N#CCCOC(=O)OCCCl", "relative_enthalpy_kcal_per_mol": 13.1}
{"isomer": "CC(=O)C/C=N\\OC(=O)CCl", "relative_enthalpy_kcal_per_mol": 49.6}

C13H12N2OS (±0.3 kcal/mol)

{"isomer": "Nc1ccc(/C=N/C(=O)Cc2cccs2)cc1", "relative_enthalpy_kcal_per_mol": 0.0}
{"isomer": "Nc1ccc(/C=N\\C(=O)Cc2cccs2)cc1", "relative_enthalpy_kcal_per_mol": 1.9}

C17H24N2O2SSi (±1 kcal/mol)

{"isomer": "C[Si](C)(C)c1cc2cc(NS(=O)(=O)C3CCCC3)ccc2cn1", "relative_enthalpy_kcal_per_mol": 0.0}
{"isomer": "C[Si](C)(C)c1c(CCCc2ccncn2)cccc1S(C)(=O)=O", "relative_enthalpy_kcal_per_mol": 16.4}
{"isomer": "CN(C)C[Si](C)(C)c1ccc(C=O)cc1C#CN(C)C(=O)CS", "relative_enthalpy_kcal_per_mol": 61.3}

C8H15ClN4O2S (±0.3 kcal/mol)

{"isomer": "CC(=O)N[C@]1(NO)S[C@@H](NN)[C@]2(Cl)CC[C@H]12", "relative_enthalpy_kcal_per_mol": 0.0}
{"isomer": "CC(=O)N[C@]1(NO)S[C@H](NN)[C@]2(Cl)CC[C@H]12", "relative_enthalpy_kcal_per_mol": 1.9}
{"isomer": "CC(=O)N[C@]1(NO)S[C@H](NN)[C@@]2(Cl)CC[C@H]12", "relative_enthalpy_kcal_per_mol": 17.7}
{"isomer": "CC(=O)N[C@]1(NO)S[C@@H](NN)[C@]2(Cl)CC[C@@H]12", "relative_enthalpy_kcal_per_mol": 18.3}